**Bond strengths of COc1ccc(C=[N+](C)[O-])cc1, calculated (gas phase, 298.15 K, from a machine-learned potential, ±0.5 kcal/mol)**

| bond | radicals formed | bond dissociation enthalpy (kcal/mol) |
| --- | --- | --- |
| C-O | [CH3] (methyl radical) + C[N+]([O-])=Cc1ccc([O])cc1 | 60.0 |
| C-H | [CH2][N+]([O-])=Cc1ccc(OC)cc1 + [H] (hydrogen atom) | 92.3 |
| C-H | [CH2]Oc1ccc(C=[N+](C)[O-])cc1 + [H] (hydrogen atom) | 97.8 |
| C-O | C[O] (methoxy radical) + C[N+]([O-])=Cc1cc[c]cc1 | 102.5 |
| C-H | COc1[c]cc(C=[N+](C)[O-])cc1 + [H] (hydrogen atom) | 112.3 |
| C-H | COc1c[c]c(C=[N+](C)[O-])cc1 + [H] (hydrogen atom) | 112.5 |
| C-H | COc1ccc([C]=[N+](C)[O-])cc1 + [H] (hydrogen atom) | 112.9 |
| C-C | COc1cc[c]cc1 + [CH]=[N+](C)[O-] | 124.9 |